Conformers (computed, gas phase, atoms numbered as in the SMILES, hydrogens last, ±0.1 kcal/mol)

CS[C@@H](O)/C=C\C(=O)Br:

conformer: shape, energy above the lowest (kcal/mol)
1: C1-S2-C3-O4 -62°; S2-C3-O4-H14 -53°; S2-C3-C5-C6 86°; C5-C6-C7-O8 -6°, 0.00
2: C1-S2-C3-O4 167°; S2-C3-O4-H14 -61°; S2-C3-C5-C6 103°; C5-C6-C7-O8 -9°, 0.12
3: C1-S2-C3-O4 66°; S2-C3-O4-H14 -163°; S2-C3-C5-C6 163°; C5-C6-C7-O8 17°; hydrogen bond O4-H···O8 2.14 Å, 1.46

CS[C@@H](O)/C=C\C(=O)C#N:

1: C1-S2-C3-O4 -62°; S2-C3-O4-H15 -55°; S2-C3-C5-C6 82°; C5-C6-C7-O8 -1°, 0.00
2: C1-S2-C3-O4 -61°; S2-C3-O4-H15 -54°; S2-C3-C5-C6 84°; C5-C6-C7-O8 -4°, 0.00
3: C1-S2-C3-O4 167°; S2-C3-O4-H15 -61°; S2-C3-C5-C6 103°; C5-C6-C7-O8 -9°, 0.32
4: C1-S2-C3-O4 -64°; S2-C3-O4-H15 -55°; S2-C3-C5-C6 78°; C5-C6-C7-O8 -172°, 1.18
5: C1-S2-C3-O4 64°; S2-C3-O4-H15 -163°; S2-C3-C5-C6 165°; C5-C6-C7-O8 15°; hydrogen bond O4-H···O8 2.09 Å, 1.45